**Computed geometry (gas phase, Å, at the energy minimum)**

C#CC[C@@H](C)OC(=O)Cc1ccc(Cl)cc1, C13H13ClO2:

Rotational constants (GHz): 0.817, 0.302, 0.260

29
C#CC[C@@H](C)OC(=O)Cc1ccc(Cl)cc1 C13H13ClO2
C -0.7672 2.8990 1.5325
O 2.5236 -1.0844 -0.7867
H -1.1241 -2.9158 -2.3920
H -2.3819 2.9828 0.1272
H 2.3014 1.6295 0.9392
H -1.3077 -3.9294 -0.9544
C -1.3574 2.6859 0.2952
H -2.2165 0.0334 2.2341
H 1.0151 -3.0043 -1.1198
H -1.0763 1.8908 -1.6707
C 1.4824 0.9549 -1.5520
C 0.7039 1.6943 -0.4921
C 0.1789 -2.4018 -0.7665
C -0.7465 -1.4451 1.3434
H 1.2323 -2.0720 1.0743
H 0.0559 -3.3743 1.1310
C -1.1349 -2.9128 -1.3044
H 0.9890 2.7078 2.7438
C 1.5416 -0.5077 -1.1811
C 0.2304 -2.3624 0.7612
H 2.5033 1.3205 -1.6225
H 0.9921 1.0592 -2.5183
O 0.3295 -1.0695 -1.2974
C 0.5497 2.5324 1.7732
Cl -1.6960 3.6209 2.8049
C 1.2784 1.9312 0.7558
C -0.6155 2.0791 -0.7105
C -1.5321 -0.6609 1.8128
H -1.9517 -2.2811 -0.9601

C#CCOc1nncs1, C5H4N2OS:

Rotational constants (GHz): 4.749, 0.729, 0.635

13
C#CCOc1nncs1 C5H4N2OS
S -0.2541 1.3565 -2.2486
N -1.5220 2.4632 -0.3177
C 1.7429 -3.1370 1.1610
C -0.2669 0.6762 -0.6591
C -1.2506 2.5978 -1.5757
H -1.6152 3.4220 -2.1666
C 1.1002 -2.1268 1.0406
H 2.3104 -4.0285 1.2625
C 0.3194 -0.9049 0.9325
O 0.4011 -0.4507 -0.4330
H 0.7062 -0.1279 1.5901
H -0.7249 -1.0763 1.1894
N -0.9466 1.3364 0.2245